## Geometry (computed, gas phase, Å, at the energy minimum)

21
C9H8N2O2
C 1.902 -0.018 -0.148
H 2.524 0.800 0.216
H 2.355 -0.952 0.179
C -1.560 -0.906 1.132
H -2.150 -1.786 1.341
H 1.478 0.936 -2.067
N -4.534 0.595 2.225
O 1.446 -2.225 -1.849
H -1.788 2.480 1.229
C -2.111 0.360 1.333
C -1.356 1.504 1.066
H 2.949 -0.075 -2.046
C -3.453 0.488 1.824
H 0.168 -2.004 0.507
N 1.164 -1.106 -2.251
C 1.936 0.037 -1.668
H 0.528 2.260 0.400
C -0.258 -1.023 0.666
C -0.058 1.372 0.599
O 0.313 -0.848 -3.084
C 0.506 0.112 0.396
SMILES: N#Cc1ccc(CC[N+](=O)[O-])cc1